Distorted molecules: calculated positions (Å) and forces (eV/Å, ±0.009); atoms in the order of the SMILES, hydrogens last

## COc1ccc(C2COOC2)cc1

Energy above the relaxed shape: 0.547 eV

C1: at (-4.199, -0.672, -1.160); force (-0.874, 0.061, -0.892)
O2: at (-3.284, -1.262, -0.308); force (1.432, 0.058, 0.940)
C3: at (-2.026, -0.680, -0.230); force (0.028, -2.039, 0.796)
C4: at (-1.576, 0.351, -1.013); force (-1.610, 1.194, -0.989)
C5: at (-0.299, 0.822, -0.863); force (1.356, 2.666, -1.461)
C6: at (0.618, 0.265, -0.013); force (0.989, -0.383, 0.162)
C7: at (2.030, 0.750, 0.115); force (0.265, 1.623, -0.855)
C8: at (3.148, -0.264, -0.088); force (-2.080, -2.169, 2.189)
O9: at (3.622, -0.524, 1.274); force (0.077, -0.307, -0.952)
O10: at (3.664, 0.806, 1.829); force (0.072, 0.071, 0.028)
C11: at (2.370, 1.256, 1.538); force (-0.226, 2.060, -0.338)
C12: at (0.237, -0.829, 0.722); force (-3.287, -1.263, 0.448)
C13: at (-1.114, -1.321, 0.657); force (1.195, 2.006, -1.363)
H14: at (-5.156, -1.206, -1.060); force (0.513, 0.096, 0.002)
H15: at (-4.375, 0.368, -0.916); force (-0.007, 0.361, 0.095)
H16: at (-3.859, -0.737, -2.200); force (-0.129, 0.027, 0.036)
H17: at (-2.249, 0.891, -1.711); force (0.511, -0.584, 0.558)
H18: at (0.037, 1.759, -1.447); force (-0.691, -1.666, 0.819)
H19: at (2.170, 1.558, -0.649); force (-0.077, -0.434, 0.743)
H20: at (2.728, -1.247, -0.408); force (0.586, 0.725, 0.005)
H21: at (3.924, 0.077, -0.681); force (1.518, 0.637, -1.146)
H22: at (2.393, 2.380, 1.619); force (0.109, -1.073, -0.231)
H23: at (1.637, 0.924, 2.251); force (-0.240, -0.536, 0.381)
H24: at (0.877, -1.285, 1.431); force (0.719, -0.400, 0.414)
H25: at (-1.460, -2.152, 1.206); force (-0.149, -0.730, 0.611)

## FC(F)(F)O[C@H]1COO1

Energy above the relaxed shape: 0.999 eV

F1: at (1.610, -0.621, -1.651); force (-0.048, -0.003, -0.019)
C2: at (0.438, -0.013, -1.814); force (0.163, 0.114, -0.061)
F3: at (0.697, 1.284, -2.012); force (-0.037, -0.082, -0.063)
F4: at (-0.152, -0.489, -2.889); force (-0.015, -0.009, 0.013)
O5: at (-0.387, -0.201, -0.762); force (0.253, 0.248, 0.298)
C6: at (0.163, 0.128, 0.499); force (2.384, 2.778, -0.330)
C7: at (-0.903, 0.117, 1.557); force (0.052, 0.178, 0.033)
O8: at (-0.347, -1.116, 2.072); force (0.016, 0.054, -0.031)
O9: at (0.801, -0.973, 1.126); force (0.029, 0.275, -0.195)
H10: at (1.034, 1.234, 0.375); force (-2.792, -3.534, 0.377)
H11: at (-1.916, -0.014, 1.186); force (0.000, 0.000, -0.024)
H12: at (-0.837, 0.920, 2.286); force (-0.005, -0.018, 0.004)